Calculated conformers (isolated molecules, atoms numbered as in the SMILES, hydrogens last, ±0.004 eV)

C=C[C@@H](C[C@@H](C=C)C1CCC1)c1ccc(Cl)cc1:

conformer: shape | relative energy (eV)
- 1: C1-C2-C3-C4 115°; C2-C3-C4-C5 -178°; C3-C4-C5-C6 64°; C4-C5-C6-C7 -121°; C4-C5-C8-C9 67° | 0.000
- 2: C1-C2-C3-C4 -3°; C2-C3-C4-C5 -177°; C3-C4-C5-C6 66°; C4-C5-C6-C7 -123°; C4-C5-C8-C9 58° | 0.084
- 3: C1-C2-C3-C4 123°; C2-C3-C4-C5 -66°; C3-C4-C5-C6 166°; C4-C5-C6-C7 -119°; C4-C5-C8-C9 180° | 0.107
- 4: C1-C2-C3-C4 115°; C2-C3-C4-C5 -177°; C3-C4-C5-C6 70°; C4-C5-C6-C7 14°; C4-C5-C8-C9 -50° | 0.134
- 5: C1-C2-C3-C4 121°; C2-C3-C4-C5 -58°; C3-C4-C5-C6 175°; C4-C5-C6-C7 13°; C4-C5-C8-C9 -58° | 0.139

C=C[C@H](C[C@@H](C=C)C1CCC1)c1ccccc1:

- 1: C1-C2-C3-C4 -116°; C2-C3-C4-C5 66°; C3-C4-C5-C6 65°; C4-C5-C6-C7 -123°; C4-C5-C8-C9 171° | 0.000
- 2: C1-C2-C3-C4 -117°; C2-C3-C4-C5 66°; C3-C4-C5-C6 66°; C4-C5-C6-C7 -121°; C4-C5-C8-C9 172° | 0.044
- 3: C1-C2-C3-C4 -114°; C2-C3-C4-C5 -179°; C3-C4-C5-C6 177°; C4-C5-C6-C7 -117°; C4-C5-C8-C9 -61° | 0.060
- 4: C1-C2-C3-C4 3°; C2-C3-C4-C5 177°; C3-C4-C5-C6 165°; C4-C5-C6-C7 -119°; C4-C5-C8-C9 75° | 0.060
- 5: C1-C2-C3-C4 11°; C2-C3-C4-C5 70°; C3-C4-C5-C6 67°; C4-C5-C6-C7 -121°; C4-C5-C8-C9 -67° | 0.078

C=C[C@@H](C[C@@H](C=C)C1CCC1)c1ccccc1:

- 1: C1-C2-C3-C4 -3°; C2-C3-C4-C5 -176°; C3-C4-C5-C6 65°; C4-C5-C6-C7 -126°; C4-C5-C8-C9 171° | 0.000
- 2: C1-C2-C3-C4 114°; C2-C3-C4-C5 -177°; C3-C4-C5-C6 65°; C4-C5-C6-C7 -121°; C4-C5-C8-C9 67° | 0.007
- 3: C1-C2-C3-C4 -130°; C2-C3-C4-C5 -175°; C3-C4-C5-C6 60°; C4-C5-C6-C7 -122°; C4-C5-C8-C9 -68° | 0.062
- 4: C1-C2-C3-C4 -3°; C2-C3-C4-C5 -177°; C3-C4-C5-C6 67°; C4-C5-C6-C7 -122°; C4-C5-C8-C9 58° | 0.093